Vibrations (calculated, isolated molecules, harmonic)

C#C[C@@H]1N[C@@H]1c1ccc([N+](=O)[O-])cc1, C10H8N2O2

Vibrational wavenumbers, cm⁻¹: 34, 51, 63, 109, 148, 204, 220, 269, 317, 360, 419, 455, 489, 529, 548, 583, 636, 645, 664, 672, 710, 763, 778, 832, 852, 865, 878, 896, 946, 983, 988, 1004, 1035, 1088, 1120, 1133, 1166, 1192, 1200, 1216, 1256, 1328, 1347, 1386, 1407, 1430, 1468, 1539, 1584, 1653, 1655, 2184, 3147, 3162, 3184, 3215, 3235, 3236, 3461, 3531
Zero-point energy: 427 kJ/mol
Entropy at 298.15 K (vibrations below 60 cm^-1 counted as 60): 455.0 J/(mol K)
Rotational constants (GHz): 1.645, 0.367, 0.340

C#C[C@@H]1N[C@H]1c1ccc([N+](=O)[O-])cc1, C10H8N2O2

Vibrational wavenumbers, cm⁻¹: 36, 50, 58, 99, 154, 170, 217, 270, 312, 365, 419, 455, 478, 515, 531, 552, 634, 637, 673, 677, 704, 762, 806, 846, 852, 861, 874, 901, 979, 988, 1006, 1034, 1038, 1103, 1121, 1133, 1148, 1190, 1208, 1233, 1271, 1326, 1343, 1365, 1386, 1430, 1471, 1538, 1585, 1653, 1655, 2177, 3159, 3168, 3187, 3205, 3234, 3235, 3462, 3522
Zero-point energy: 427 kJ/mol
Entropy at 298.15 K (vibrations below 60 cm^-1 counted as 60): 458.1 J/(mol K)
Rotational constants (GHz): 2.481, 0.285, 0.267

O=C(Nc1ccc2nc[nH]c2c1)c1ccccc1, C14H11N3O

Vibrational wavenumbers, cm⁻¹: 29, 34, 59, 84, 145, 158, 214, 241, 266, 324, 360, 407, 411, 437, 449, 464, 477, 543, 555, 625, 633, 638, 651, 686, 703, 721, 770, 784, 807, 819, 831, 864, 869, 884, 903, 946, 947, 955, 981, 995, 1012, 1017, 1048, 1100, 1101, 1118, 1144, 1175, 1189, 1200, 1223, 1267, 1291, 1314, 1328, 1337, 1353, 1382, 1413, 1479, 1483, 1525, 1529, 1552, 1568, 1629, 1641, 1652, 1679, 1736, 3168, 3174, 3187, 3197, 3206, 3213, 3213, 3249, 3253, 3642, 3679
Zero-point energy: 594 kJ/mol
Entropy at 298.15 K (vibrations below 60 cm^-1 counted as 60): 491.8 J/(mol K)
Rotational constants (GHz): 1.630, 0.172, 0.158

CO[C@@H](C)CF, C4H9FO

Vibrational wavenumbers, cm⁻¹: 63, 103, 192, 216, 246, 318, 411, 472, 499, 852, 933, 944, 1066, 1092, 1153, 1168, 1186, 1200, 1236, 1275, 1352, 1385, 1418, 1432, 1480, 1497, 1501, 1511, 1521, 1525, 2996, 3006, 3047, 3068, 3070, 3129, 3133, 3137, 3143
Zero-point energy: 341 kJ/mol
Entropy at 298.15 K (vibrations below 60 cm^-1 counted as 60): 354.5 J/(mol K)
Rotational constants (GHz): 7.172, 2.048, 1.736

C[C@@H](CS)CS(C)(=O)=O, C5H12O2S2

Vibrational wavenumbers, cm⁻¹: 38, 87, 139, 174, 194, 217, 236, 288, 291, 308, 330, 348, 428, 467, 522, 531, 694, 717, 768, 807, 855, 886, 967, 975, 981, 988, 1055, 1104, 1143, 1174, 1194, 1263, 1287, 1310, 1352, 1361, 1370, 1385, 1414, 1445, 1462, 1464, 1470, 1504, 1512, 2702, 3018, 3037, 3052, 3061, 3071, 3113, 3118, 3119, 3140, 3166, 3174
Zero-point energy: 450 kJ/mol
Entropy at 298.15 K (vibrations below 60 cm^-1 counted as 60): 429.9 J/(mol K)
Rotational constants (GHz): 1.817, 0.790, 0.674

CSc1c(C=O)cc(OCC(F)F)c(C#CCN)c1NO, C13H14F2N2O3S

Vibrational wavenumbers, cm⁻¹: 12, 21, 26, 31, 44, 52, 62, 77, 91, 117, 128, 146, 154, 168, 181, 190, 202, 218, 233, 256, 272, 291, 330, 342, 358, 389, 402, 411, 450, 470, 496, 517, 548, 587, 614, 627, 664, 693, 715, 728, 768, 797, 864, 879, 889, 896, 942, 982, 986, 996, 1023, 1035, 1050, 1060, 1111, 1131, 1144, 1171, 1176, 1193, 1216, 1271, 1272, 1297, 1350, 1354, 1358, 1367, 1378, 1394, 1403, 1412, 1430, 1468, 1474, 1486, 1488, 1495, 1507, 1534, 1600, 1629, 1671, 1738, 2282, 3013, 3039, 3045, 3058, 3095, 3097, 3115, 3142, 3149, 3218, 3503, 3511, 3586, 3789
Zero-point energy: 686 kJ/mol
Entropy at 298.15 K (vibrations below 60 cm^-1 counted as 60): 673.6 J/(mol K)
Rotational constants (GHz): 0.324, 0.184, 0.123